Calculated enthalpies of isomers of C13H26N2O2S (gas phase, 298.15 K, from a machine-learned potential, ±0.3 kcal/mol)

| isomer | enthalpy above the lowest of these (kcal/mol) |
| --- | --- |
| CN[C@@]1(N(C)C)[C@@H]2CCO[C@H](C)[C@@H]2[C@@H](S)[C@@H]1OC | 0.0 |
| CN[C@@]1(N(C)C)[C@@H]2CCO[C@H](C)[C@H]2[C@H](S)[C@H]1OC | 0.5 |
| CN[C@@]1(N(C)C)[C@@H]2CCO[C@H](C)[C@@H]2[C@H](S)[C@H]1OC | 1.6 |
| CN[C@@]1(N(C)C)[C@@H]2CCO[C@@H](C)[C@@H]2[C@H](S)[C@@H]1OC | 5.7 |